Computed geometry and vibrations (isolated molecules, Å, at the energy minimum):

CCO[C@]1(C(=O)N[C@@]23CCCC[C@@H]2CCC3)CCCS1, C16H27NO2S

47
CCO[C@]1(C(=O)N[C@@]23CCCC[C@@H]2CCC3)CCCS1 C16H27NO2S
C -4.765 0.684 -1.897
C -3.499 0.926 -1.114
O -3.263 -0.232 -0.321
C -2.099 -0.199 0.444
C -0.848 -0.097 -0.463
O -0.859 -0.649 -1.552
N 0.214 0.546 0.058
C 1.539 0.602 -0.557
C 2.421 1.440 0.374
C 2.771 0.737 1.681
C 3.477 -0.583 1.394
C 2.597 -1.477 0.528
C 2.140 -0.805 -0.763
C 3.202 -0.563 -1.831
C 2.490 0.370 -2.821
C 1.526 1.227 -1.971
C -2.053 -1.517 1.216
C -3.029 -1.372 2.371
C -2.653 -0.076 3.077
S -2.170 1.097 1.763
H -5.603 0.512 -1.223
H -4.991 1.549 -2.519
H -4.649 -0.187 -2.539
H -3.602 1.795 -0.457
H -2.654 1.086 -1.786
H 0.073 0.982 0.956
H 3.345 1.673 -0.159
H 1.920 2.394 0.554
H 3.399 1.388 2.290
H 1.866 0.542 2.265
H 4.423 -0.380 0.885
H 3.725 -1.094 2.325
H 1.709 -1.753 1.107
H 3.112 -2.409 0.289
H 1.359 -1.415 -1.220
H 3.535 -1.490 -2.296
H 4.083 -0.078 -1.406
H 1.912 -0.231 -3.523
H 3.185 0.974 -3.402
H 1.843 2.269 -1.915
H 0.523 1.203 -2.385
H -1.040 -1.677 1.592
H -2.306 -2.324 0.530
H -2.981 -2.217 3.058
H -4.042 -1.303 1.978
H -3.477 0.355 3.640
H -1.805 -0.221 3.745

Vibrational wavenumbers, cm⁻¹: 17, 31, 36, 44, 74, 95, 107, 143, 154, 171, 186, 197, 204, 245, 252, 273, 289, 314, 347, 358, 370, 376, 411, 426, 467, 487, 505, 517, 553, 585, 588, 614, 663, 695, 735, 757, 794, 805, 812, 830, 855, 856, 878, 881, 896, 913, 925, 928, 936, 943, 998, 1003, 1018, 1035, 1042, 1053, 1054, 1064, 1074, 1084, 1104, 1110, 1127, 1142, 1161, 1175, 1184, 1189, 1202, 1208, 1215, 1239, 1247, 1266, 1273, 1291, 1297, 1300, 1312, 1316, 1319, 1336, 1342, 1344, 1363, 1369, 1373, 1382, 1390, 1398, 1404, 1413, 1436, 1477, 1484, 1486, 1488, 1489, 1492, 1495, 1503, 1504, 1509, 1510, 1520, 1526, 1554, 1728, 3011, 3015, 3016, 3027, 3029, 3045, 3046, 3049, 3052, 3060, 3062, 3064, 3065, 3065, 3067, 3072, 3077, 3082, 3094, 3109, 3113, 3124, 3128, 3132, 3132, 3136, 3573
Zero-point energy: 262.2 kcal/mol
Entropy at 298.15 K (vibrations below 60 cm^-1 counted as 60): 603.6 J/(mol K)
Rotational constants (GHz): 0.503, 0.219, 0.181

C=CCC/N=C/C(C)=O, C7H11NO

20
C=CCC/N=C/C(C)=O C7H11NO
C 1.429 1.765 -1.269
C 0.105 1.741 -1.406
C -0.867 1.943 -0.286
C -1.649 0.666 0.033
N -0.756 -0.315 0.619
C -0.480 -1.340 -0.075
C 0.471 -2.376 0.434
C 1.086 -2.165 1.785
O 0.708 -3.340 -0.265
H 1.888 1.955 -0.308
H 2.085 1.600 -2.111
H -0.321 1.540 -2.384
H -1.587 2.718 -0.555
H -0.343 2.270 0.612
H -2.134 0.286 -0.874
H -2.420 0.893 0.769
H -0.897 -1.539 -1.067
H 0.304 -2.102 2.540
H 1.762 -2.986 2.003
H 1.615 -1.214 1.805

Vibrational wavenumbers, cm⁻¹: 27, 51, 79, 105, 132, 151, 201, 301, 369, 408, 433, 529, 555, 579, 660, 833, 861, 890, 942, 945, 994, 1017, 1030, 1041, 1056, 1070, 1173, 1246, 1259, 1287, 1323, 1343, 1363, 1382, 1403, 1457, 1468, 1474, 1484, 1507, 1695, 1696, 1755, 2991, 3042, 3048, 3058, 3089, 3098, 3130, 3139, 3148, 3172, 3238
Zero-point energy: 105.4 kcal/mol
Entropy at 298.15 K (vibrations below 60 cm^-1 counted as 60): 425.5 J/(mol K)
Rotational constants (GHz): 2.637, 0.858, 0.776

C=NOC(=O)COC(C)=O, C5H7NO4

17
C=NOC(=O)COC(C)=O C5H7NO4
C 1.412 -1.574 3.332
N 1.219 -1.028 2.201
O 0.037 -0.256 2.253
C -0.255 0.346 1.060
O -1.219 1.043 0.998
C 0.695 0.075 -0.092
O 0.261 0.797 -1.227
C -0.811 0.256 -1.859
C -1.292 1.159 -2.950
O -1.283 -0.805 -1.554
H 2.293 -2.191 3.415
H 0.738 -1.433 4.169
H 0.740 -0.992 -0.289
H 1.690 0.435 0.150
H -2.033 0.641 -3.547
H -0.457 1.484 -3.566
H -1.736 2.043 -2.495

Vibrational wavenumbers, cm⁻¹: 48, 67, 84, 99, 119, 148, 188, 315, 328, 364, 473, 533, 536, 600, 640, 721, 793, 841, 861, 983, 1000, 1009, 1055, 1072, 1120, 1149, 1245, 1279, 1307, 1403, 1418, 1427, 1455, 1481, 1488, 1676, 1815, 1859, 3067, 3107, 3130, 3144, 3168, 3184, 3260
Zero-point energy: 78.7 kcal/mol
Entropy at 298.15 K (vibrations below 60 cm^-1 counted as 60): 429.2 J/(mol K)
Rotational constants (GHz): 3.624, 0.675, 0.644

O=S(=O)(c1cccnn1)[C@H]1CCOC1, C8H10N2O3S

24
O=S(=O)(c1cccnn1)[C@H]1CCOC1 C8H10N2O3S
O 0.726 -1.824 -1.679
S 0.696 -0.897 -0.589
O 1.827 -0.800 0.292
C 0.453 0.741 -1.258
C 1.555 1.571 -1.446
C 1.285 2.796 -2.012
C -0.047 3.081 -2.316
N -1.059 2.248 -2.090
N -0.798 1.054 -1.556
C -0.774 -1.173 0.366
C -0.582 -2.455 1.204
C -0.402 -1.895 2.609
O -1.236 -0.745 2.640
C -1.010 -0.070 1.418
H 2.542 1.251 -1.147
H 2.062 3.521 -2.205
H -0.331 4.027 -2.756
H -1.582 -1.248 -0.355
H -1.486 -3.055 1.142
H 0.260 -3.060 0.873
H 0.641 -1.613 2.779
H -0.733 -2.568 3.395
H -1.880 0.536 1.189
H -0.130 0.577 1.502

Vibrational wavenumbers, cm⁻¹: 28, 49, 70, 94, 139, 199, 237, 260, 284, 296, 355, 362, 369, 492, 555, 586, 632, 643, 658, 747, 761, 779, 823, 883, 946, 951, 971, 974, 1019, 1021, 1028, 1061, 1075, 1090, 1093, 1136, 1154, 1174, 1194, 1212, 1228, 1244, 1257, 1293, 1308, 1333, 1372, 1376, 1408, 1416, 1455, 1494, 1512, 1527, 1596, 1611, 3011, 3029, 3082, 3130, 3135, 3140, 3147, 3199, 3213, 3224
Zero-point energy: 116.0 kcal/mol
Entropy at 298.15 K (vibrations below 60 cm^-1 counted as 60): 462.1 J/(mol K)
Rotational constants (GHz): 1.247, 0.447, 0.394